Geometry (calculated, gas phase, Å, at the energy minimum)

C(=C\[C@H]1CCCOC1)/[C@H]1CCCOCC1, C13H22O2

37
C(=C\[C@H]1CCCOC1)/[C@H]1CCCOCC1 C13H22O2
H -0.5310 1.9197 2.5329
H -1.4211 0.1781 1.2804
C 1.9630 1.7818 0.1564
H -2.8037 -2.7792 -0.4441
C 2.4462 3.1924 0.4698
H -0.5198 -3.9113 0.2745
H 1.2093 -3.3515 -1.4204
C -2.3724 -1.7907 -0.2736
H 1.5929 5.0513 1.1893
H 1.3996 -0.8523 0.7314
H 1.3382 1.7981 -0.7427
C 0.0350 2.2350 1.6582
H -0.9410 -1.5623 -3.4280
C 0.3419 -2.7178 -1.2337
C 1.2698 4.0620 0.8738
H -1.5819 -2.3168 1.6247
H 2.9509 3.6324 -0.3919
H -2.9015 -0.6597 -2.0395
C -0.6498 -0.5401 1.0144
H 0.6340 -1.6846 -1.4428
H -1.2972 -0.3368 -1.4325
H 2.8041 1.1175 -0.0498
O 0.5712 3.5064 1.9735
C 1.1293 1.2339 1.3191
O -0.6684 -3.1456 -2.1312
C -1.4837 -2.1140 -2.6519
H 3.1605 3.1646 1.2951
H -0.6580 2.3271 0.8100
H 0.7507 -2.8646 0.8721
H -3.1368 -1.1908 0.2251
H 0.5814 4.1768 0.0254
H 1.7860 1.1704 2.1945
H -2.3112 -2.6363 -3.1304
C -2.0187 -1.1367 -1.6090
C -0.1152 -2.8997 0.2068
C 0.6242 -0.1427 1.0045
C -1.1766 -1.9142 0.6897

Rotational constants (GHz): 1.218, 0.268, 0.262

C=CCCC(F)(F)F, C5H7F3

15
C=CCCC(F)(F)F C5H7F3
H 0.1820 1.3146 -0.8438
F 0.5310 2.3538 1.5091
F 1.8429 0.6805 1.8554
H -0.2396 -0.8081 1.3124
C -0.6796 -0.5530 -1.3992
H -0.9400 -2.1877 -2.7017
C -0.2644 -1.6193 -2.0798
F 0.1250 0.9821 3.1207
H 1.2267 -0.0755 -0.5786
H 0.7658 -1.9472 -2.0336
C 0.5573 1.0593 1.8559
C -0.2782 0.2136 0.9376
C 0.1969 0.2748 -0.5122
H -1.7202 -0.2530 -1.4678
H -1.3057 0.5652 1.0257

Rotational constants (GHz): 4.622, 0.945, 0.939

C#C[C@H]1C(=O)OC[C@@H]1c1cccs1, C10H8O2S

21
C#C[C@H]1C(=O)OC[C@@H]1c1cccs1 C10H8O2S
C 1.7076 -2.1382 1.8964
C -3.3272 -0.2547 -0.5008
C -2.2063 -0.0768 -0.9017
S 1.5885 -1.6023 0.2739
H -4.3210 -0.4128 -0.1625
C -0.8433 0.1485 -1.3448
C -0.7183 1.1706 -2.4779
O 0.4476 1.8470 -2.3249
C 0.6265 -0.2432 0.7240
C 0.4193 -0.2238 2.0749
H 1.9095 0.6464 -1.4970
H 1.6540 2.2198 -0.7111
H -0.4336 1.5079 0.2558
H 0.9907 -1.4701 3.8160
C 1.1601 1.3714 -1.1747
C 1.0398 -1.3108 2.7504
O -1.4729 1.3738 -3.3763
H -0.4227 -0.7871 -1.7298
H 2.2642 -3.0299 2.1279
C 0.1039 0.7239 -0.2807
H -0.1666 0.5408 2.5628

Rotational constants (GHz): 1.345, 0.481, 0.408